Reaction thermochemistry, calculated (isolated molecules, 298.15 K, ±3 kJ/mol)

| reaction | type | heat of reaction (kJ/mol) | Gibbs energy of reaction (kJ/mol) |
| --- | --- | --- | --- |
| C=CCSCSC + OO -> C=CCSCS(C)=O + O | oxidation of the sulfur atom with hydrogen peroxide | -225.4 | -216.2 |
| C=CCSCSC + O -> CSCSCCCO | addition of water to the C=C bond | -44.5 | 6.7 |
| C=CCSCSC + [H][H] -> CCCSCSC | hydrogenation of the C=C bond | -128.1 | -92.4 |
| C=CCSCSC + ClCl -> C=CCSCSCCl + Cl | chlorination of a saturated carbon | -116.2 | -112.0 |
| C=CCSCSC + ClCl -> C=CC(Cl)SCSC + Cl | chlorination of a saturated carbon | -122.3 | -119.3 |
| C=CCSCSC + Cl -> CSCSCC(C)Cl | addition of hydrogen chloride to the C=C bond | -75.1 | -29.3 |
| C=CCSCSC + C=CC=C -> CSCSCC1CC=CCC1 | Diels-Alder reaction with 1,3-butadiene | -169.5 | -106.0 |
| C=CCSCSC + C -> C=CC + CSCSC | exchange of groups with methane | 11.2 | 3.7 |
| CS(=O)(=O)c1ccc(C2CC2)[nH]1 + [H][H] -> CCCc1ccc(S(C)(=O)=O)[nH]1 | opening of the three-membered ring with hydrogen | -151.7 | -118.6 |
| CS(=O)(=O)c1ccc(C2CC2)[nH]1 + ClCl -> CS(=O)(=O)c1ccc(C2(Cl)CC2)[nH]1 + Cl | chlorination of a saturated carbon | -118.2 | -114.0 |
| CS(=O)(=O)c1ccc(C2CC2)[nH]1 + O[N+](=O)[O-] -> CS(=O)(=O)c1[nH]c(C2CC2)cc1[N+](=O)[O-] + O | nitration of the aromatic ring with nitric acid | -114.5 | -106.6 |
| CS(=O)(=O)c1ccc(C2CC2)[nH]1 + O[N+](=O)[O-] -> CS(=O)(=O)c1cc([N+](=O)[O-])c(C2CC2)[nH]1 + O | nitration of the aromatic ring with nitric acid | -121.4 | -114.9 |
| CS(=O)(=O)c1ccc(C2CC2)[nH]1 + ClCl -> CS(=O)(=O)c1[nH]c(C2CC2)cc1Cl + Cl | chlorination of the aromatic ring | -109.7 | -107.1 |
| CS(=O)(=O)c1ccc(C2CC2)[nH]1 + ClCl -> CS(=O)(=O)c1cc(Cl)c(C2CC2)[nH]1 + Cl | chlorination of the aromatic ring | -113.3 | -111.3 |
| CS(=O)(=O)c1ccc(C2CC2)[nH]1 + [H][H] -> CC(C)c1ccc(S(C)(=O)=O)[nH]1 | opening of the three-membered ring with hydrogen | -155.9 | -122.1 |
| CS(=O)(=O)c1ccc(C2CC2)[nH]1 + ClCl -> O=S(=O)(CCl)c1ccc(C2CC2)[nH]1 + Cl | chlorination of a saturated carbon | -99.9 | -96.9 |
| Fc1c[nH]c(C2CC2)n1 + ClCl -> Fc1c[nH]c(C2(Cl)CC2)n1 + Cl | chlorination of a saturated carbon | -121.9 | -118.0 |
| Fc1c[nH]c(C2CC2)n1 + ClCl -> Fc1c[nH]c(C2CC2Cl)n1 + Cl | chlorination of a saturated carbon | -117.2 | -115.1 |
| Fc1c[nH]c(C2CC2)n1 + [H][H] -> CCCc1nc(F)c[nH]1 | opening of the three-membered ring with hydrogen | -146.1 | -114.6 |
| Fc1c[nH]c(C2CC2)n1 + ClCl -> Fc1nc(C2CC2)[nH]c1Cl + Cl | chlorination of the aromatic ring | -102.1 | -100.4 |
| Fc1c[nH]c(C2CC2)n1 + [H][H] -> CC(C)c1nc(F)c[nH]1 | opening of the three-membered ring with hydrogen | -152.3 | -119.2 |
| Fc1c[nH]c(C2CC2)n1 + O[N+](=O)[O-] -> O=[N+]([O-])c1[nH]c(C2CC2)nc1F + O | nitration of the aromatic ring with nitric acid | -113.8 | -107.3 |
| Fc1cccc2ccc(Br)cc12 + ClCl -> Fc1ccc(Cl)c2ccc(Br)cc12 + Cl | chlorination of the aromatic ring | -118.6 | -116.4 |
| Fc1cccc2ccc(Br)cc12 + ClCl -> Fc1cccc2c(Cl)cc(Br)cc12 + Cl | chlorination of the aromatic ring | -118.4 | -116.2 |
| Fc1cccc2ccc(Br)cc12 + Cl -> Fc1cccc2ccc(Cl)cc12 + Br | exchange of bromine for chlorine | 4.4 | 4.4 |
| Fc1cccc2ccc(Br)cc12 + O[N+](=O)[O-] -> O=[N+]([O-])c1ccc(F)c2cc(Br)ccc12 + O | nitration of the aromatic ring with nitric acid | -108.3 | -102.3 |
| Fc1cccc2ccc(Br)cc12 + O[N+](=O)[O-] -> O=[N+]([O-])c1ccc2ccc(Br)cc2c1F + O | nitration of the aromatic ring with nitric acid | -96.1 | -90.5 |
| NCc1nc(C2CC2)cs1 + O[N+](=O)[O-] -> NCc1nc(C2CC2)c([N+](=O)[O-])s1 + O | nitration of the aromatic ring with nitric acid | -106.2 | -99.4 |
| NCc1nc(C2CC2)cs1 + [H][H] -> CCCc1csc(CN)n1 | opening of the three-membered ring with hydrogen | -147.4 | -115.0 |
| NCc1nc(C2CC2)cs1 + [H][H] -> CC(C)c1csc(CN)n1 | opening of the three-membered ring with hydrogen | -153.0 | -119.2 |
| NCc1nc(C2CC2)cs1 + ClCl -> NCc1nc(C2CC2)c(Cl)s1 + Cl | chlorination of the aromatic ring | -105.4 | -103.0 |
| NCc1nc(C2CC2)cs1 + ClCl -> NCc1nc(C2CC2Cl)cs1 + Cl | chlorination of a saturated carbon | -118.7 | -116.5 |
| NCc1nc(C2CC2)cs1 + ClCl -> NCc1nc(C2(Cl)CC2)cs1 + Cl | chlorination of a saturated carbon | -121.1 | -116.6 |
| NCc1nc(C2CC2)cs1 + C -> CN + Cc1nc(C2CC2)cs1 | exchange of groups with methane | 24.0 | 14.3 |
| OCCc1ncc[nH]1 -> O=CCc1ncc[nH]1 + [H][H] | loss of hydrogen from the alcohol | 79.4 | 41.3 |
| OCCc1ncc[nH]1 + C -> CCO + Cc1ncc[nH]1 | exchange of groups with methane | 25.3 | 11.6 |
| OCCc1ncc[nH]1 + ClCl -> OCCc1ncc(Cl)[nH]1 + Cl | chlorination of the aromatic ring | -107.4 | -105.4 |
| OCCc1ncc[nH]1 + ClCl -> OC(Cl)Cc1ncc[nH]1 + Cl | chlorination of a saturated carbon | -147.4 | -144.3 |
| OCCc1ncc[nH]1 + O[N+](=O)[O-] -> O=[N+]([O-])c1c[nH]c(CCO)n1 + O | nitration of the aromatic ring with nitric acid | -119.4 | -114.9 |
| OCCc1ncc[nH]1 + C -> CCc1ncc[nH]1 + CO | exchange of groups with methane | 39.8 | 27.9 |
| OCCc1ncc[nH]1 + ClCl -> OCC(Cl)c1ncc[nH]1 + Cl | chlorination of a saturated carbon | -124.7 | -121.7 |
| OCCc1ncc[nH]1 -> C=Cc1ncc[nH]1 + O | loss of water | 41.6 | -7.1 |
| C#Cc1oc(C(=O)O)cc1S(C)(=O)=O -> C#Cc1occc1S(C)(=O)=O + O=C=O | loss of carbon dioxide | -29.2 | -73.3 |
| C#Cc1oc(C(=O)O)cc1S(C)(=O)=O + C -> C#Cc1oc(C)cc1S(C)(=O)=O + O=CO | exchange of groups with methane | 14.7 | 5.5 |
| C#Cc1oc(C(=O)O)cc1S(C)(=O)=O + C -> C#C + Cc1oc(C(=O)O)cc1S(C)(=O)=O | exchange of groups with methane | 4.8 | 3.7 |
| C#Cc1oc(C(=O)O)cc1S(C)(=O)=O + [H][H] -> C=Cc1oc(C(=O)O)cc1S(C)(=O)=O | hydrogenation of the C#C bond to C=C | -198.1 | -159.9 |
| C#Cc1oc(C(=O)O)cc1S(C)(=O)=O + O[N+](=O)[O-] -> C#Cc1oc(C(=O)O)c([N+](=O)[O-])c1S(C)(=O)=O + O | nitration of the aromatic ring with nitric acid | -69.4 | -63.1 |
| C#Cc1oc(C(=O)O)cc1S(C)(=O)=O + CO -> C#Cc1oc(C(=O)OC)cc1S(C)(=O)=O + O | esterification with methanol | -22.5 | -17.6 |
| C#Cc1oc(C(=O)O)cc1S(C)(=O)=O + CN -> C#Cc1oc(C(=O)NC)cc1S(C)(=O)=O + O | condensation of the acid with methylamine | -41.0 | -38.7 |
| C#Cc1oc(C(=O)O)cc1S(C)(=O)=O + ClCl -> C#Cc1oc(C(=O)O)c(Cl)c1S(C)(=O)=O + Cl | chlorination of the aromatic ring | -92.5 | -89.7 |
| C=CC1CC(=O)OC1=O + Br -> CC(Br)C1CC(=O)OC1=O | addition of hydrogen bromide to the C=C bond | -83.3 | -36.7 |
| C=CC1CC(=O)OC1=O + Br -> O=C1CC(CCBr)C(=O)O1 | addition of hydrogen bromide to the C=C bond | -75.2 | -29.3 |
| C=CC1CC(=O)OC1=O + C=CC=C -> O=C1CC(C2CC=CCC2)C(=O)O1 | Diels-Alder reaction with 1,3-butadiene | -172.2 | -109.6 |
| C=CC1CC(=O)OC1=O + O -> O=C1CC(CCO)C(=O)O1 | addition of water to the C=C bond | -45.9 | 3.5 |
| C=CC1CC(=O)OC1=O + ClCl -> C=CC1(Cl)CC(=O)OC1=O + Cl | chlorination of a saturated carbon | -107.1 | -104.0 |
| C=CC1CC(=O)OC1=O + Cl -> O=C1CC(CCCl)C(=O)O1 | addition of hydrogen chloride to the C=C bond | -66.0 | -21.0 |
| C=CC1CC(=O)OC1=O + [H][H] -> CCC1CC(=O)OC1=O | hydrogenation of the C=C bond | -133.1 | -97.6 |
| C=CC1CC(=O)OC1=O + Cl -> CC(Cl)C1CC(=O)OC1=O | addition of hydrogen chloride to the C=C bond | -75.8 | -29.7 |